Proton affinities (calculated, gas phase, 298.15 K, machine-learned potential, ±3 kJ/mol)

**CN(C)c1cccc(CC[N+](=O)[O-])c1**

{"ion_formed": "C[NH+](C)c1cccc(CC[N+](=O)[O-])c1", "atom": "N", "proton_affinity_kj_per_mol": 948.0}

**CN(C)c1cccc(CCc2ccccc2)c1**

{"ion_formed": "C[NH+](C)c1cccc(CCc2ccccc2)c1", "atom": "N", "proton_affinity_kj_per_mol": 965.0}

**COC(=O)CCc1cccc(-c2ccccc2)c1**

{"ion_formed": "COC(=[OH+])CCc1cccc(-c2ccccc2)c1", "atom": "O", "proton_affinity_kj_per_mol": 873.0}
{"ion_formed": "C[OH+]C(=O)CCc1cccc(-c2ccccc2)c1", "atom": "O", "proton_affinity_kj_per_mol": 805.5}

**COC(=O)CCc1cccc(Br)c1**

{"ion_formed": "COC(=[OH+])CCc1cccc(Br)c1", "atom": "O", "proton_affinity_kj_per_mol": 853.4}
{"ion_formed": "C[OH+]C(=O)CCc1cccc(Br)c1", "atom": "O", "proton_affinity_kj_per_mol": 782.7}

**COC(=O)CCc1cccc(C#N)c1**

{"ion_formed": "COC(=[OH+])CCc1cccc(C#N)c1", "atom": "O", "proton_affinity_kj_per_mol": 833.5}
{"ion_formed": "COC(=O)CCc1cccc(C#[NH+])c1", "atom": "N", "proton_affinity_kj_per_mol": 833.2}
{"ion_formed": "C[OH+]C(=O)CCc1cccc(C#N)c1", "atom": "O", "proton_affinity_kj_per_mol": 759.9}

**COC(=O)CCc1cccc(C(=O)OC)c1**

{"ion_formed": "COC(=O)CCc1cccc(C(=[OH+])OC)c1", "atom": "O", "proton_affinity_kj_per_mol": 886.3}
{"ion_formed": "COC(=O)c1cccc(CCC(=[OH+])OC)c1", "atom": "O", "proton_affinity_kj_per_mol": 859.9}
{"ion_formed": "COC(=O)CCc1cccc(C(=O)[OH+]C)c1", "atom": "O", "proton_affinity_kj_per_mol": 804.6}
{"ion_formed": "COC(=O)c1cccc(CCC(=O)[OH+]C)c1", "atom": "O", "proton_affinity_kj_per_mol": 786.2}